Proton affinities of CC(=O)CC(=O)[N+](=O)[O-] (calculated, isolated molecules, 298.15 K, machine-learned potential, ±2 kJ/mol)

ion formed,atom,proton affinity (kJ/mol)
CC(=[OH+])CC(=O)[N+](=O)[O-],O,786